# Reaction enthalpies from bond strengths, computed (gas phase, 298.15 K, bond dissociation enthalpies in kJ/mol, from a machine-learned potential, ±2 kJ/mol)

CC(C)CNC(=O)NC[N+](=O)[O-] + C (methane) → CC(C)(C)CNC(=O)NC[N+](=O)[O-] + [H][H] (hydrogen); broken C-H in CC(C)CNC(=O)NC[N+](=O)[O-] 407.0, C-H in C (methane) 438.0; formed C-C in CC(C)(C)CNC(=O)NC[N+](=O)[O-] 368.9, H-H in [H][H] (hydrogen) 435.4; ΔH 845.0 - 804.3 = 40.7 kJ/mol